## Geometry and vibrations, calculated (gas phase, Å, at the energy minimum)

### C=C(C)[C@H]1[C@@H]2[C@H](OC(C)=O)[C@H]12, C9H12O2

Vibrational wavenumbers, cm⁻¹: 34, 42, 52, 82, 133, 176, 203, 216, 255, 356, 390, 453, 495, 528, 581, 616, 666, 713, 722, 816, 836, 900, 910, 936, 955, 967, 1001, 1020, 1032, 1052, 1068, 1072, 1115, 1120, 1161, 1177, 1249, 1272, 1278, 1328, 1406, 1412, 1434, 1445, 1456, 1481, 1488, 1488, 1501, 1702, 1802, 3031, 3066, 3091, 3127, 3134, 3140, 3146, 3181, 3194, 3234, 3245, 3256
Zero-point energy: 5.172 eV
Entropy at 298.15 K (vibrations below 60 cm^-1 counted as 60): 450.8 J/(mol K)
Rotational constants (GHz): 2.678, 0.535, 0.488

23
C=C(C)[C@H]1[C@@H]2[C@H](OC(C)=O)[C@H]12
H -1.1297 -0.7515 1.7483
H -1.7178 1.6237 2.3081
C 1.5058 2.5327 1.3680
O -0.3174 -1.2377 -1.5793
H 1.5728 3.2920 2.1434
H 1.6577 3.0101 0.3986
O -0.4774 -3.3613 -0.8521
C 0.1841 1.8285 1.4061
C -0.7673 2.1402 2.2897
H -0.6133 2.9220 3.0195
H 1.2586 -3.8914 -2.6579
H 2.3225 1.8220 1.5045
C -1.3560 0.5437 -0.2046
H -2.1579 -1.4645 -0.6190
H 0.8589 0.6040 -0.2660
C -1.2538 -0.8759 -0.5632
C 0.0064 0.7507 0.3883
C -0.7876 -0.4632 0.7701
C 0.9933 -2.8409 -2.6856
H -2.2192 1.1788 -0.1128
H 1.8783 -2.2234 -2.5498
C -0.0018 -2.5495 -1.6024
H 0.5608 -2.5894 -3.6519

### N#C/C=N/Cc1cccs1, C7H6N2S

Vibrational wavenumbers, cm⁻¹: 18, 46, 120, 169, 181, 263, 351, 392, 466, 491, 572, 584, 654, 700, 715, 765, 841, 871, 915, 933, 984, 1026, 1045, 1069, 1101, 1195, 1236, 1287, 1352, 1381, 1405, 1482, 1492, 1582, 1681, 2285, 3004, 3069, 3080, 3207, 3227, 3255
Zero-point energy: 3.130 eV
Entropy at 298.15 K (vibrations below 60 cm^-1 counted as 60): 404.6 J/(mol K)
Rotational constants (GHz): 2.919, 0.527, 0.508

16
N#C/C=N/Cc1cccs1
C 0.7570 -1.6724 2.0897
N -0.2717 1.3509 -1.1981
C 1.6613 -0.6955 2.3905
H 0.4908 -2.4677 2.7679
H -2.0114 0.5595 -2.0319
H 2.2189 -0.5636 3.3018
N -2.7962 3.6435 -1.6221
C 0.7121 -0.4263 0.1288
H -0.2834 -0.7151 -1.7173
C 0.2094 -1.5140 0.7866
H -0.5212 -2.1786 0.3493
S 1.8498 0.4157 1.1023
C 0.3610 0.0371 -1.2491
C -2.1742 2.6679 -1.6104
H 1.2601 0.1456 -1.8568
C -1.4622 1.4132 -1.6312

### N#C/C=N\Cc1cccs1, C7H6N2S

Vibrational wavenumbers, cm⁻¹: 24, 34, 112, 146, 243, 274, 347, 407, 501, 510, 576, 647, 666, 713, 722, 765, 850, 871, 910, 919, 935, 985, 1014, 1067, 1100, 1192, 1246, 1296, 1358, 1384, 1400, 1477, 1510, 1579, 1660, 2266, 3036, 3106, 3172, 3209, 3227, 3254
Zero-point energy: 3.144 eV
Entropy at 298.15 K (vibrations below 60 cm^-1 counted as 60): 401.1 J/(mol K)
Rotational constants (GHz): 2.405, 0.754, 0.622

16
N#C/C=N\Cc1cccs1
H -0.9422 2.7027 -2.7010
C 1.4073 -1.1587 2.1277
H -0.9882 0.9225 1.2598
C 1.9349 -1.5511 0.8332
H -1.3619 3.1273 -0.1438
C -1.0750 2.1784 -0.5688
N 1.2305 -1.7034 -0.2130
C -0.8774 0.9908 0.1874
C -0.2112 -1.4635 -0.1215
C -0.5276 -0.0788 -0.5902
S -0.4264 0.3653 -2.2470
N 0.9765 -0.8303 3.1514
H 3.0060 -1.7027 0.7813
H -0.5859 -1.5738 0.8994
H -0.6947 -2.2080 -0.7512
C -0.8647 1.9834 -1.9036

### N#CCC[C@H](C#N)c1ccncc1, C10H9N3

Vibrational wavenumbers, cm⁻¹: 36, 53, 86, 92, 136, 156, 215, 264, 336, 361, 376, 383, 422, 505, 572, 587, 627, 675, 752, 765, 831, 854, 879, 891, 984, 996, 1007, 1009, 1017, 1044, 1094, 1097, 1111, 1195, 1222, 1244, 1252, 1261, 1323, 1335, 1371, 1381, 1395, 1449, 1479, 1493, 1532, 1614, 1646, 2295, 2297, 3061, 3068, 3072, 3116, 3125, 3177, 3178, 3192, 3195
Zero-point energy: 4.661 eV
Entropy at 298.15 K (vibrations below 60 cm^-1 counted as 60): 451.4 J/(mol K)
Rotational constants (GHz): 0.970, 0.701, 0.477

22
N#CCC[C@H](C#N)c1ccncc1
N 1.2498 2.5038 -2.2926
H 1.8565 0.5527 -0.0991
C 0.7058 1.4836 -2.2932
H -0.1188 -0.1857 -3.2335
H -2.5597 -1.4531 2.4606
C -1.5929 1.5286 1.6407
C 0.0077 -0.0322 0.7868
C 1.2466 -0.3497 -0.0219
H 1.8250 -1.0322 -1.9798
H 0.1627 2.1045 0.5412
H -1.9390 2.5446 1.7779
H 0.3454 -1.7696 -1.3763
C 0.0528 0.1765 -2.2214
H -0.4828 -2.0788 1.2680
C 2.0599 -1.3779 0.6349
N 2.6828 -2.2192 1.1255
C -0.4121 1.2828 0.9470
C 0.8981 -0.8329 -1.4437
C -0.7753 -1.0396 1.3408
C -1.9367 -0.6880 2.0168
H -0.9198 0.3109 -1.7482
N -2.3561 0.5711 2.1696